A distorted molecule: calculated positions (Å), relaxed positions (Å), forces (eV/Å, ±0.009) and work on the way back, half of force times distance (eV); atoms in the order of the SMILES, hydrogens last

**C=C[C@H](C)N/C=C\Cc1ccccc1**

31
positions, relaxed positions, forces, work
C 1.533 0.398 1.545 1.533 0.398 1.545 -0.011 0.012 0.014 0.000
C 1.195 1.680 1.668 1.195 1.680 1.668 0.003 -0.005 0.003 0.000
C 0.249 2.423 0.758 0.249 2.423 0.758 0.012 0.002 -0.022 0.000
C -0.962 2.910 1.545 -0.962 2.910 1.545 -0.018 -0.006 0.001 0.000
N -0.201 1.666 -0.395 -0.201 1.666 -0.395 0.012 -0.017 0.026 0.000
C 0.686 1.452 -1.437 0.686 1.452 -1.437 0.023 0.027 -0.002 0.000
C 0.565 0.508 -2.382 0.565 0.508 -2.382 -0.095 -0.293 0.229 0.000
C -0.550 -0.505 -2.394 -0.550 -0.505 -2.394 -0.908 -0.337 1.332 0.000
C -0.620 -1.478 -1.119 -0.495 -1.468 -1.229 10.897 0.892 -9.431 1.204
C -1.541 -1.555 -0.311 -1.541 -1.555 -0.311 -7.353 -0.149 5.791 0.000
C -1.467 -2.417 0.781 -1.467 -2.417 0.781 0.303 -0.981 1.058 0.000
C -0.343 -3.212 0.964 -0.343 -3.212 0.964 -0.945 0.372 0.254 0.000
C 0.704 -3.141 0.048 0.704 -3.141 0.048 0.647 0.302 -0.922 0.000
C 0.629 -2.274 -1.034 0.629 -2.274 -1.034 -2.027 0.042 1.528 0.000
H 1.161 -0.219 0.737 1.161 -0.219 0.737 0.007 -0.003 -0.008 0.000
H 2.199 -0.068 2.257 2.199 -0.068 2.257 0.003 -0.004 -0.003 0.000
H 1.596 2.262 2.492 1.596 2.262 2.492 -0.001 0.000 0.000 0.000
H 0.775 3.300 0.366 0.775 3.300 0.366 -0.004 -0.004 0.006 0.000
H -0.652 3.481 2.418 -0.652 3.481 2.418 0.004 0.005 0.009 0.000
H -1.547 2.057 1.893 -1.547 2.057 1.893 0.008 0.002 -0.004 0.000
H -1.595 3.535 0.918 -1.595 3.535 0.918 -0.005 -0.001 -0.004 0.000
H -0.757 0.860 -0.148 -0.757 0.860 -0.148 0.008 0.019 -0.017 0.000
H 1.502 2.162 -1.479 1.502 2.162 -1.479 -0.015 0.017 -0.006 0.000
H 1.301 0.491 -3.173 1.301 0.491 -3.173 -0.023 -0.028 0.009 0.000
H -0.512 -1.071 -3.325 -0.512 -1.071 -3.325 0.004 -0.232 0.231 0.000
H -1.519 0.004 -2.379 -1.519 0.004 -2.379 -0.044 0.196 -0.222 0.000
H -2.425 -0.944 -0.456 -2.425 -0.944 -0.456 -0.160 -0.010 0.148 0.000
H -2.286 -2.465 1.485 -2.286 -2.465 1.485 0.014 -0.027 0.036 0.000
H -0.280 -3.879 1.811 -0.280 -3.879 1.811 -0.027 -0.007 0.022 0.000
H 1.581 -3.760 0.181 1.581 -3.760 0.181 0.025 -0.043 0.043 0.000
H 1.454 -2.208 -1.732 1.454 -2.208 -1.732 -0.333 0.262 -0.097 0.000

Sum of the work: 1.204 eV. Energy above the relaxed shape: 1.080 eV